## Computed tautomers (gas phase, 298.15 K, from a machine-learned potential, ±0.6 kcal/mol)

tautomer A	tautomer B	ΔH (A to B) (kcal/mol)	ΔG (A to B) (kcal/mol)	B at equilibrium (%)
N#CCC=C1C=CC(=N)C=C1	N#CC=Cc1ccc(N)cc1	-22.3	-22.4	>99
C=CC(CC(=C)O)OC(=O)CCCO	C=CC(CC(C)=O)OC(=O)CCCO	-11.9	-12.8	>99
C=CC(C=C(C)O)OC(=O)CCCO	C=CC(CC(C)=O)OC(=O)CCCO	-5.8	-6.4	>99
C=CC(CC(C)=O)OC(O)=CCCO	C=CC(CC(C)=O)OC(=O)CCCO	-25.2	-25.0	>99
C=CC(C=C(C)O)OC(O)=CCCO	C=CC(CC(C)=O)OC(=O)CCCO	-35.8	-35.8	>99
CC(=O)OOC(O)=CC(F)(F)F	CC(=O)OOC(=O)CC(F)(F)F	-21.8	-22.2	>99
C=C(O)OOC(O)=CC(F)(F)F	CC(=O)OOC(=O)CC(F)(F)F	-46.5	-47.1	>99
C=C(O)OOC(=O)CC(F)(F)F	CC(=O)OOC(=O)CC(F)(F)F	-23.7	-24.7	>99
CC(=O)NCC(=O)Cc1ccc(F)cc1	CC(=O)NC=C(O)Cc1ccc(F)cc1	6.0	7.1	<1
CC(O)=NCC(=O)Cc1ccc(F)cc1	CC(=O)NC=C(O)Cc1ccc(F)cc1	-8.2	-8.4	>99
CC(O)=NC=C(O)Cc1ccc(F)cc1	CC(=O)NC=C(O)Cc1ccc(F)cc1	-10.8	-10.4	>99
CC(O)=NCC(O)=Cc1ccc(F)cc1	CC(=O)NC=C(O)Cc1ccc(F)cc1	-13.8	-13.4	>99
C=C(O)c1cccc(C(O)=CN(C)C)c1	CC(=O)c1cccc(C(=O)CN(C)C)c1	-17.9	-18.1	>99
C=C(O)c1cccc(C(=O)CN(C)C)c1	CC(=O)c1cccc(C(=O)CN(C)C)c1	-12.5	-12.8	>99
CC(=O)c1cccc(C(O)=CN(C)C)c1	CC(=O)c1cccc(C(=O)CN(C)C)c1	-5.4	-5.3	>99
O=S(=O)(NC=Cc1nc[nH]c1OC(F)(F)F)c1cccnn1	O=S(=O)(NC=Cc1[nH]cnc1OC(F)(F)F)c1cccnn1	-2.8	-2.6	99
O=C(O)CC=C(O)CC1CO1	O=C(O)CCC(=O)CC1CO1	-9.0	-9.6	>99
O=C(CC=C(O)O)CC1CO1	O=C(O)CCC(=O)CC1CO1	-22.7	-23.3	>99
OC(O)=CC=C(O)CC1CO1	O=C(O)CCC(=O)CC1CO1	-27.8	-28.8	>99
O=C(O)CCC(O)=CC1CO1	O=C(O)CCC(=O)CC1CO1	-7.3	-7.9	>99
COC(=O)c1cccc(C=CC=CO)c1	COC(=O)c1cccc(C=CCC=O)c1	-2.9	-3.2	>99